Conformers (computed, isolated molecules, atoms numbered as in the SMILES, hydrogens last, ±0.4 kJ/mol)

O=Cc1ccc2c(c1)[C@@H](O)NCC2:

conformer,shape,ΔE (kJ/mol)
1,O1-C2-C3-C4 -1°; C7-C9-O10-H19 70°,0.00
2,O1-C2-C3-C4 -1°; C7-C9-O10-H19 171°,2.92
3,O1-C2-C3-C4 -179°; C7-C9-O10-H19 180°,8.56
4,O1-C2-C3-C4 -179°; C7-C9-O10-H19 31°,16.52

O=Cc1ccc2c(c1Cl)CC[C@@H]([C@@H](CCO)NO)O2:

conformer,shape,ΔE (kJ/mol)
1,O1-C2-C3-C4 0°; C11-C12-C13-C14 -80°; C12-C13-C14-C15 69°; C13-C14-C15-O16 57°; C14-C15-O16-H33 -51°,0.00
2,O1-C2-C3-C4 1°; C11-C12-C13-C14 -174°; C12-C13-C14-C15 -171°; C13-C14-C15-O16 -71°; C14-C15-O16-H33 -74°; hydrogen bond N17-H···O16 2.06 Å,1.56
3,O1-C2-C3-C4 1°; C11-C12-C13-C14 59°; C12-C13-C14-C15 176°; C13-C14-C15-O16 53°; C14-C15-O16-H33 177°,2.00
4,O1-C2-C3-C4 0°; C11-C12-C13-C14 172°; C12-C13-C14-C15 56°; C13-C14-C15-O16 64°; C14-C15-O16-H33 -56°,2.21
5,O1-C2-C3-C4 0°; C11-C12-C13-C14 62°; C12-C13-C14-C15 -173°; C13-C14-C15-O16 178°; C14-C15-O16-H33 -64°,2.90

O=Cc1ccc2ccncc2c1:

conformer,shape,ΔE (kJ/mol)
1,O1-C2-C3-C4 0°,0.00
2,O1-C2-C3-C4 179°,3.93

19
O=Cc1ccc2ccncc2c1 conformer 1, 0.00 kJ/mol
O 0.272 -4.131 0.843
C -0.106 -3.069 1.281
C 0.024 -1.785 0.565
C 0.632 -1.741 -0.716
C 0.754 -0.554 -1.382
C 0.274 0.648 -0.797
C 0.365 1.911 -1.422
C -0.126 3.016 -0.777
N -0.709 2.985 0.451
C -0.799 1.816 1.040
C -0.331 0.602 0.479
C -0.447 -0.636 1.150
H -0.586 -3.002 2.274
H 0.991 -2.667 -1.142
H 1.216 -0.514 -2.359
H 0.819 2.003 -2.399
H -0.066 3.993 -1.236
H -1.264 1.796 2.020
H -0.912 -0.672 2.129

19
O=Cc1ccc2ccncc2c1 conformer 2, 3.93 kJ/mol
O -3.956 -0.809 0.135
C -3.152 -0.476 0.974
C -1.719 -0.223 0.702
C -0.873 0.179 1.763
C 0.458 0.419 1.544
C 0.999 0.267 0.245
C 2.361 0.492 -0.066
C 2.792 0.317 -1.353
N 1.986 -0.068 -2.383
C 0.723 -0.279 -2.107
C 0.151 -0.134 -0.815
C -1.214 -0.377 -0.568
H -3.459 -0.338 2.026
H -1.293 0.296 2.754
H 1.106 0.727 2.354
H 3.051 0.799 0.707
H 3.828 0.482 -1.615
H 0.085 -0.585 -2.929
H -1.874 -0.687 -1.368

O=Cc1ccc2cncnc2c1C(=O)O:

conformer,shape,ΔE (kJ/mol)
1,O1-C2-C3-C4 -34°; C11-C12-C13-O14 166°; C12-C13-O15-H21 8°; hydrogen bond O15-H···N10 1.72 Å,0.00
2,O1-C2-C3-C4 0°; C11-C12-C13-O14 105°; C12-C13-O15-H21 177°,13.61
3,O1-C2-C3-C4 176°; C11-C12-C13-O14 88°; C12-C13-O15-H21 180°,19.06

O=Cc1cccc(C(=O)C(F)(F)F)c1OC(=O)c1cn[nH]n1:

conformer,shape,ΔE (kJ/mol)
1,O1-C2-C3-C4 0°; C6-C7-C8-O9 163°; C7-C8-C10-F11 -49°; C7-C14-O15-C16 81°; C14-O15-C16-O17 9°,0.00
2,O1-C2-C3-C4 0°; C6-C7-C8-O9 152°; C7-C8-C10-F11 -43°; C7-C14-O15-C16 -60°; C14-O15-C16-O17 -1°,0.94
3,O1-C2-C3-C4 -3°; C6-C7-C8-O9 161°; C7-C8-C10-F11 -48°; C7-C14-O15-C16 -65°; C14-O15-C16-O17 -7°,3.83
4,O1-C2-C3-C4 0°; C6-C7-C8-O9 31°; C7-C8-C10-F11 30°; C7-C14-O15-C16 84°; C14-O15-C16-O17 -4°,6.00
5,O1-C2-C3-C4 1°; C6-C7-C8-O9 27°; C7-C8-C10-F11 33°; C7-C14-O15-C16 100°; C14-O15-C16-O17 -1°,8.19

O=Cc1cccc(C(=O)NC2CCCC2)c1:

conformer,shape,ΔE (kJ/mol)
1,O1-C2-C3-C4 179°; C6-C7-C8-O9 18°; C7-C8-N10-C11 178°; C8-N10-C11-C12 163°,0.00
2,O1-C2-C3-C4 -180°; C6-C7-C8-O9 16°; C7-C8-N10-C11 177°; C8-N10-C11-C12 167°,0.67
3,O1-C2-C3-C4 -179°; C6-C7-C8-O9 -13°; C7-C8-N10-C11 -179°; C8-N10-C11-C12 73°,1.88
4,O1-C2-C3-C4 1°; C6-C7-C8-O9 -157°; C7-C8-N10-C11 177°; C8-N10-C11-C12 164°,2.05
5,O1-C2-C3-C4 1°; C6-C7-C8-O9 160°; C7-C8-N10-C11 -177°; C8-N10-C11-C12 74°,2.48